A distorted molecule: computed positions (Å), displacements from the relaxed shape (Å), forces (eV/Å, ±0.009) and work on the way back, half of force times distance (eV); atoms in the order of the SMILES, hydrogens last

# N#CC[C@H]1C=C[C@@H](Cc2ccccc2)C=C1

N1: at (-1.265, -1.559, -3.689); moved by (0.000, 0.000, 0.000); force (0.008, -0.017, -0.061); work (0.000)
C2: at (-1.437, -1.213, -2.599); moved by (0.000, 0.000, 0.000); force (-0.012, 0.023, 0.093); work (0.000)
C3: at (-1.631, -0.812, -1.206); moved by (0.000, 0.000, 0.000); force (-0.009, 0.004, -0.032); work (0.000)
C4: at (-1.124, -1.888, -0.219); moved by (0.000, 0.000, 0.000); force (-0.023, -0.039, 0.014); work (0.000)
C5: at (0.330, -2.180, -0.444); moved by (0.000, 0.000, 0.000); force (-0.025, 0.000, 0.000); work (0.000)
C6: at (1.285, -1.823, 0.413); moved by (0.000, 0.000, 0.000); force (0.130, -0.068, 0.201); work (0.000)
C7: at (1.025, -1.090, 1.692); moved by (0.000, 0.000, 0.000); force (1.490, -1.382, 2.220); work (0.000)
C8: at (1.612, 0.348, 1.644); moved by (0.000, 0.000, 0.000); force (0.134, -0.175, 0.201); work (0.000)
C9: at (0.987, 1.218, 0.591); moved by (0.000, 0.000, 0.000); force (-0.056, -0.019, -0.036); work (0.000)
C10: at (1.482, 1.229, -0.714); moved by (0.000, 0.000, 0.000); force (0.001, 0.000, 0.018); work (0.000)
C11: at (0.876, 1.996, -1.702); moved by (0.000, 0.000, 0.000); force (-0.001, 0.020, -0.060); work (0.000)
C12: at (-0.239, 2.771, -1.399); moved by (0.000, 0.000, 0.000); force (0.023, -0.019, 0.001); work (0.000)
C13: at (-0.738, 2.776, -0.100); moved by (0.000, 0.000, 0.000); force (-0.020, 0.023, 0.000); work (0.000)
C14: at (-0.129, 2.004, 0.884); moved by (0.000, 0.000, 0.000); force (0.017, -0.019, 0.010); work (0.000)
C15: at (-0.433, -1.070, 2.032); moved by (0.000, 0.000, 0.000); force (0.145, -0.074, 0.192); work (0.000)
C16: at (-1.395, -1.429, 1.183); moved by (0.000, 0.000, 0.000); force (0.034, -0.027, -0.067); work (0.000)
H17: at (-1.096, 0.123, -1.035); moved by (0.000, 0.000, 0.000); force (0.007, 0.004, -0.001); work (0.000)
H18: at (-2.693, -0.625, -1.044); moved by (0.000, 0.000, 0.000); force (0.007, -0.007, -0.001); work (0.000)
H19: at (-1.700, -2.798, -0.416); moved by (0.000, 0.000, 0.000); force (0.003, 0.009, 0.003); work (0.000)
H20: at (0.591, -2.687, -1.366); moved by (0.000, 0.000, 0.000); force (-0.001, 0.023, 0.013); work (0.000)
H21: at (2.320, -2.048, 0.180); moved by (0.000, 0.000, 0.000); force (-0.012, 0.019, -0.003); work (0.000)
H22: at (1.668, -1.700, 2.661); moved by (0.106, -0.102, 0.161); force (-1.814, 1.693, -2.718); work (0.401)
H23: at (2.687, 0.270, 1.468); moved by (0.000, 0.000, 0.000); force (-0.025, 0.009, 0.007); work (0.000)
H24: at (1.478, 0.805, 2.627); moved by (0.000, 0.000, 0.000); force (0.003, 0.004, -0.014); work (0.000)
H25: at (2.348, 0.628, -0.959); moved by (0.000, 0.000, 0.000); force (0.006, -0.008, -0.001); work (0.000)
H26: at (1.272, 1.987, -2.709); moved by (0.000, 0.000, 0.000); force (-0.013, -0.001, 0.034); work (0.000)
H27: at (-0.711, 3.368, -2.166); moved by (0.000, 0.000, 0.000); force (-0.002, 0.002, -0.001); work (0.000)
H28: at (-1.600, 3.380, 0.146); moved by (0.000, 0.000, 0.000); force (0.008, -0.004, 0.003); work (0.000)
H29: at (-0.523, 2.011, 1.891); moved by (0.000, 0.000, 0.000); force (-0.003, 0.001, 0.002); work (0.000)
H30: at (-0.701, -0.725, 3.025); moved by (0.000, 0.000, 0.000); force (0.008, 0.007, -0.023); work (0.000)
H31: at (-2.433, -1.374, 1.490); moved by (0.000, 0.000, 0.000); force (-0.006, 0.019, 0.009); work (0.000)

Sum of the work: 0.401 eV. Energy above the relaxed shape: 0.497 eV